Calculated forces (±0.009 eV/Å), one bond to hydrogen stretched or pressed. Atoms in the order of the SMILES, hydrogens last

molecule	bond	relaxed length (Å)	length (Å)	force on H, away from its neighbour (eV/Å)	energy above the relaxed shape (eV)
C=CCCOCOCCN	C4–H17	1.095	1.424	-4.163	0.935
CCN(C)/C=C/c1ccc(Cl)cc1	C2–H17	1.091	1.309	-3.843	0.516
CO/C(CSC)=N\CC1CC1	C10–H23	1.080	1.188	-2.759	0.165